Relaxed molecules, calculated positions (Å). Atoms in the order of the SMILES, hydrogens last

**[N-]=[N+]=CC/C=C/CF**

C5=C6 E: C4 and C7 on opposite sides

15
[N-]=[N+]=CC/C=C/CF
N 1.252 -1.165 -2.602
N 1.714 -0.940 -1.584
C 2.186 -0.657 -0.410
C 1.432 0.316 0.461
C -0.008 -0.067 0.622
C -1.025 0.642 0.136
C -2.443 0.211 0.255
F -3.173 1.167 0.958
H 3.129 -1.108 -0.160
H 1.925 0.315 1.432
H 1.497 1.334 0.069
H -0.205 -1.004 1.131
H -0.841 1.578 -0.381
H -2.917 0.113 -0.722
H -2.524 -0.733 0.793

**C/C(=C/Oc1ccccc1)CCO**

C2=C3 Z: C11 and O4 on the same side

27
C/C(=C/Oc1ccccc1)CCO
C -1.591 -0.083 2.834
C -0.999 0.431 1.557
C -0.128 -0.319 0.878
O 0.526 0.170 -0.228
C 0.792 -0.713 -1.244
C 0.064 -1.880 -1.442
C 0.392 -2.709 -2.513
C 1.422 -2.372 -3.380
C 2.132 -1.191 -3.175
C 1.824 -0.361 -2.109
C -1.384 1.814 1.115
C -0.567 2.888 1.828
O 0.792 2.882 1.436
H -1.232 -1.083 3.071
H -2.680 -0.114 2.762
H -1.343 0.573 3.670
H 0.164 -1.316 1.186
H -0.758 -2.129 -0.788
H -0.173 -3.617 -2.669
H 1.668 -3.019 -4.210
H 2.933 -0.918 -3.848
H 2.366 0.557 -1.930
H -1.241 1.926 0.042
H -2.441 1.977 1.339
H -0.654 2.764 2.913
H -0.953 3.873 1.576
H 1.069 1.968 1.331

**FC(F)(F)c1ccc(/N=C\C=C\C2CC2)cc1**

N9=C10 Z: C8 and C11 on the same side
C11=C12 E: C10 and C13 on opposite sides

29
FC(F)(F)c1ccc(/N=C\C=C\C2CC2)cc1
F 3.189 0.380 -3.546
C 2.816 -0.874 -3.264
F 3.903 -1.645 -3.432
F 1.935 -1.247 -4.200
C 2.253 -0.996 -1.883
C 2.727 -0.175 -0.866
C 2.248 -0.324 0.427
C 1.282 -1.291 0.709
N 0.831 -1.475 2.029
C -0.214 -0.850 2.420
C -1.030 0.075 1.650
C -2.104 0.663 2.201
C -2.993 1.632 1.541
C -2.398 2.691 0.634
C -3.195 1.579 0.043
C 0.819 -2.121 -0.313
C 1.301 -1.971 -1.605
H 3.467 0.583 -1.085
H 2.613 0.306 1.227
H -0.529 -1.028 3.447
H -0.739 0.278 0.626
H -2.341 0.418 3.232
H -3.849 1.939 2.122
H -1.324 2.662 0.517
H -2.835 3.676 0.666
H -2.668 0.798 -0.485
H -4.184 1.799 -0.329
H 0.081 -2.877 -0.085
H 0.935 -2.609 -2.396

**COC/C(C)=C/[SiH3]**

C4=C6 E: C3 and Si7 on opposite sides

19
COC/C(C)=C/[SiH3]
C -2.292 1.204 0.104
O -2.195 -0.018 0.804
C -1.357 -0.944 0.137
C 0.091 -0.521 0.129
C 0.660 -0.203 1.478
C 0.788 -0.458 -1.017
Si 2.583 0.006 -1.161
H -2.979 1.835 0.660
H -2.680 1.046 -0.907
H -1.322 1.704 0.028
H -1.465 -1.879 0.687
H -1.705 -1.100 -0.890
H 0.610 -1.081 2.125
H 1.697 0.127 1.425
H 0.070 0.576 1.960
H 0.252 -0.704 -1.930
H 2.955 0.026 -2.589
H 3.452 -0.960 -0.458
H 2.840 1.344 -0.588